## Conformers (calculated, gas phase, atoms numbered as in the SMILES, hydrogens last, ±0.1 kcal/mol)

### CO[C@@H]1SC[C@H](CC(=O)c2cnc[nH]2)[C@H](C(C)(C)C)N1C

| conformer | shape | energy above the lowest (kcal/mol) |
| --- | --- | --- |
| 1 | C1-O2-C3-S4 -152°; C5-C6-C7-C8 40°; C6-C7-C8-O9 54°; C7-C8-C10-C11 -163°; C6-C15-C16-C17 49°; hydrogen bond N14-H···O2 2.09 Å | 0.00 |
| 2 | C1-O2-C3-S4 -169°; C5-C6-C7-C8 76°; C6-C7-C8-O9 9°; C7-C8-C10-C11 -174°; C6-C15-C16-C17 159°; O2 on C3 equatorial; C7 on C6 axial; C16 on C15 equatorial; C21 on N20 axial | 3.15 |
| 3 | C1-O2-C3-S4 -66°; C5-C6-C7-C8 53°; C6-C7-C8-O9 -105°; C7-C8-C10-C11 4°; C6-C15-C16-C17 -80° | 3.60 |
| 4 | C1-O2-C3-S4 73°; C5-C6-C7-C8 167°; C6-C7-C8-O9 -21°; C7-C8-C10-C11 -2°; C6-C15-C16-C17 84° | 4.47 |

### CO[C@@H]1SC[C@@](N)(CC(C)C)S1

| conformer | shape | energy above the lowest (kcal/mol) |
| --- | --- | --- |
| 1 | C1-O2-C3-S4 -70°; C5-C6-N7-H19 -175°; C5-C6-C8-C9 -166°; C6-C8-C9-C10 -65° | 0.00 |
| 2 | C1-O2-C3-S4 -70°; C5-C6-N7-H19 -174°; C5-C6-C8-C9 -65°; C6-C8-C9-C10 85° | 0.55 |
| 3 | C1-O2-C3-S4 -70°; C5-C6-N7-H19 -60°; C5-C6-C8-C9 -82°; C6-C8-C9-C10 -177° | 0.61 |
| 4 | C1-O2-C3-S4 -166°; C5-C6-N7-H19 -174°; C5-C6-C8-C9 82°; C6-C8-C9-C10 -62° | 0.95 |
| 5 | C1-O2-C3-S4 -166°; C5-C6-N7-H19 -58°; C5-C6-C8-C9 -167°; C6-C8-C9-C10 175° | 1.91 |

### CO[C@@H]1SC[C@@H](OC(F)(F)F)[C@H]1Oc1ccnnn1

| conformer | shape | energy above the lowest (kcal/mol) |
| --- | --- | --- |
| 1 | C1-O2-C3-S4 -71°; C5-C6-O7-C8 -145°; C6-O7-C8-F9 -177°; C6-C12-O13-C14 -167°; C12-O13-C14-C15 177° | 0.00 |
| 2 | C1-O2-C3-S4 -72°; C5-C6-O7-C8 -141°; C6-O7-C8-F9 63°; C6-C12-O13-C14 -168°; C12-O13-C14-C15 178° | 0.00 |
| 3 | C1-O2-C3-S4 -69°; C5-C6-O7-C8 -104°; C6-O7-C8-F9 57°; C6-C12-O13-C14 -102°; C12-O13-C14-C15 173° | 1.30 |
| 4 | C1-O2-C3-S4 -155°; C5-C6-O7-C8 -98°; C6-O7-C8-F9 56°; C6-C12-O13-C14 -166°; C12-O13-C14-C15 179° | 1.46 |

### CO[C@@H]1SC[C@@H](OC(F)(F)F)[C@H]2OCN[C@]12NN

| conformer | shape | energy above the lowest (kcal/mol) |
| --- | --- | --- |
| 1 | C1-O2-C3-S4 -70°; C5-C6-O7-C8 -100°; C6-O7-C8-F9 58°; N15-C16-N17-N18 -45°; C16-N17-N18-H31 -94°; O2 on C3 axial; O7 on C6 axial; O13 on C12 equatorial; N15 on C16 equatorial; N17 on C16 axial; hydrogen bond N18-H···N15 2.22 Å | 0.00 |
| 2 | C1-O2-C3-S4 -71°; C5-C6-O7-C8 -102°; C6-O7-C8-F9 -63°; N15-C16-N17-N18 -57°; C16-N17-N18-H31 77°; O2 on C3 axial; O7 on C6 axial; O13 on C12 equatorial; N15 on C16 equatorial; N17 on C16 axial | 0.74 |
| 3 | C1-O2-C3-S4 -73°; C5-C6-O7-C8 -100°; C6-O7-C8-F9 177°; N15-C16-N17-N18 51°; C16-N17-N18-H31 91°; O2 on C3 axial; O7 on C6 axial; O13 on C12 equatorial; N15 on C16 equatorial; N17 on C16 axial; hydrogen bond N15-H···O2 2.27 Å | 1.01 |
| 4 | C1-O2-C3-S4 -67°; C5-C6-O7-C8 -121°; C6-O7-C8-F9 -180°; N15-C16-N17-N18 -46°; C16-N17-N18-H31 26°; hydrogen bond N15-H···O2 2.13 Å; hydrogen bond N18-H···N15 2.25 Å | 1.61 |
| 5 | C1-O2-C3-S4 -69°; C5-C6-O7-C8 -105°; C6-O7-C8-F9 -63°; N15-C16-N17-N18 -56°; C16-N17-N18-H31 -168°; hydrogen bond N15-H···O2 2.13 Å | 2.46 |

### CO[C@@H]1SC[C@H](OC(F)(F)F)[C@@H]2OCN[C@]12NN

| conformer | shape | energy above the lowest (kcal/mol) |
| --- | --- | --- |
| 1 | C1-O2-C3-S4 -73°; C5-C6-O7-C8 106°; C6-O7-C8-F9 62°; N15-C16-N17-N18 -41°; C16-N17-N18-H31 27°; hydrogen bond N18-H···N15 2.23 Å | 0.00 |
| 2 | C1-O2-C3-S4 -72°; C5-C6-O7-C8 102°; C6-O7-C8-F9 -177°; N15-C16-N17-N18 -64°; C16-N17-N18-H31 158°; hydrogen bond N18-H···N15 2.27 Å | 0.09 |
| 3 | C1-O2-C3-S4 -72°; C5-C6-O7-C8 106°; C6-O7-C8-F9 -178°; N15-C16-N17-N18 -177°; C16-N17-N18-H31 -146° | 0.38 |
| 4 | C1-O2-C3-S4 -74°; C5-C6-O7-C8 105°; C6-O7-C8-F9 -177°; N15-C16-N17-N18 45°; C16-N17-N18-H31 -104° | 0.97 |
| 5 | C1-O2-C3-S4 -75°; C5-C6-O7-C8 104°; C6-O7-C8-F9 64°; N15-C16-N17-N18 -66°; C16-N17-N18-H31 154° | 1.96 |

### CO[C@@H]1SC[C@@H]2[C@@H]1[C@@H](C(C)(C)C)[C@@H]2[C@@H](C)/C(=N/O)C1(F)CCC1

| conformer | shape | energy above the lowest (kcal/mol) |
| --- | --- | --- |
| 1 | C1-O2-C3-S4 -68°; C7-C8-C9-C10 -66°; C8-C13-C14-C15 73°; C13-C14-C16-N17 121°; C16-N17-O18-H47 180° | 0.00 |
| 2 | C1-O2-C3-S4 -68°; C7-C8-C9-C10 -66°; C8-C13-C14-C15 74°; C13-C14-C16-N17 121°; C16-N17-O18-H47 180° | 0.18 |
| 3 | C1-O2-C3-S4 -68°; C7-C8-C9-C10 -66°; C8-C13-C14-C15 74°; C13-C14-C16-N17 -27°; C16-N17-O18-H47 -179° | 1.40 |
| 4 | C1-O2-C3-S4 -68°; C7-C8-C9-C10 57°; C8-C13-C14-C15 74°; C13-C14-C16-N17 -30°; C16-N17-O18-H47 -178° | 1.86 |